Bond lengths and angles, calculated (isolated molecules, atoms numbered as in the SMILES, hydrogens last):

**O=P(O)(O)O[P@](=O)(O)OCc1ccco1**

{"bond": "O1=P2", "length_angstrom": 1.458}
{"bond": "P2-O3", "length_angstrom": 1.562}
{"bond": "P2-O4", "length_angstrom": 1.560}
{"bond": "P2-O5", "length_angstrom": 1.595}
{"bond": "O5-P6", "length_angstrom": 1.622}
{"bond": "P6=O7", "length_angstrom": 1.445}
{"bond": "P6-O8", "length_angstrom": 1.549}
{"bond": "P6-O9", "length_angstrom": 1.585}
{"bond": "O9-C10", "length_angstrom": 1.439}
{"bond": "C10-C11", "length_angstrom": 1.477}
{"bond": "C11:C12", "length_angstrom": 1.352}
{"bond": "C12:C13", "length_angstrom": 1.434}
{"bond": "C13:C14", "length_angstrom": 1.351}
{"bond": "C14:O15", "length_angstrom": 1.367}
{"bond": "O15:C11", "length_angstrom": 1.371}

{"angle": "O1-P2-O3", "value_degrees": 118.1}
{"angle": "O1-P2-O4", "value_degrees": 113.6}
{"angle": "O1-P2-O5", "value_degrees": 111.6}
{"angle": "O3-P2-O4", "value_degrees": 102.6}
{"angle": "O3-P2-O5", "value_degrees": 105.1}
{"angle": "O4-P2-O5", "value_degrees": 104.6}
{"angle": "P2-O5-P6", "value_degrees": 124.3}
{"angle": "O5-P6-O7", "value_degrees": 111.2}
{"angle": "O5-P6-O8", "value_degrees": 105.0}
{"angle": "O5-P6-O9", "value_degrees": 101.8}
{"angle": "O7-P6-O8", "value_degrees": 118.0}
{"angle": "O7-P6-O9", "value_degrees": 115.9}
{"angle": "O8-P6-O9", "value_degrees": 103.1}
{"angle": "P6-O9-C10", "value_degrees": 118.0}

**C=CCCOP(=O)(OC)OC**

{"bond": "C1=C2", "length_angstrom": 1.332}
{"bond": "C2-C3", "length_angstrom": 1.496}
{"bond": "C3-C4", "length_angstrom": 1.517}
{"bond": "C4-O5", "length_angstrom": 1.441}
{"bond": "O5-P6", "length_angstrom": 1.569}
{"bond": "P6=O7", "length_angstrom": 1.460}
{"bond": "P6-O8", "length_angstrom": 1.571}
{"bond": "O8-C9", "length_angstrom": 1.434}
{"bond": "P6-O10", "length_angstrom": 1.571}
{"bond": "O10-C11", "length_angstrom": 1.435}

{"angle": "C1-C2-C3", "value_degrees": 124.0}
{"angle": "C2-C3-C4", "value_degrees": 112.5}
{"angle": "C3-C4-O5", "value_degrees": 111.3}
{"angle": "C4-O5-P6", "value_degrees": 119.5}
{"angle": "O5-P6-O7", "value_degrees": 115.7}
{"angle": "O5-P6-O8", "value_degrees": 102.8}
{"angle": "O5-P6-O10", "value_degrees": 102.9}
{"angle": "O7-P6-O8", "value_degrees": 115.5}
{"angle": "O7-P6-O10", "value_degrees": 115.6}
{"angle": "O8-P6-O10", "value_degrees": 102.3}
{"angle": "P6-O8-C9", "value_degrees": 117.8}
{"angle": "P6-O10-C11", "value_degrees": 117.7}

**COC(=O)COP(=O)(OC)OC**

{"bond": "C1-O2", "length_angstrom": 1.433}
{"bond": "O2-C3", "length_angstrom": 1.336}
{"bond": "C3=O4", "length_angstrom": 1.201}
{"bond": "C3-C5", "length_angstrom": 1.513}
{"bond": "C5-O6", "length_angstrom": 1.414}
{"bond": "O6-P7", "length_angstrom": 1.581}
{"bond": "P7=O8", "length_angstrom": 1.459}
{"bond": "P7-O9", "length_angstrom": 1.567}
{"bond": "O9-C10", "length_angstrom": 1.440}
{"bond": "P7-O11", "length_angstrom": 1.568}
{"bond": "O11-C12", "length_angstrom": 1.434}

{"angle": "C1-O2-C3", "value_degrees": 114.6}
{"angle": "O2-C3-O4", "value_degrees": 124.9}
{"angle": "O2-C3-C5", "value_degrees": 109.5}
{"angle": "O4-C3-C5", "value_degrees": 125.7}
{"angle": "C3-C5-O6", "value_degrees": 111.2}
{"angle": "C5-O6-P7", "value_degrees": 118.4}
{"angle": "O6-P7-O8", "value_degrees": 114.0}
{"angle": "O6-P7-O9", "value_degrees": 105.3}
{"angle": "O6-P7-O11", "value_degrees": 101.0}
{"angle": "O8-P7-O9", "value_degrees": 116.1}
{"angle": "O8-P7-O11", "value_degrees": 116.8}
{"angle": "O9-P7-O11", "value_degrees": 101.7}
{"angle": "P7-O9-C10", "value_degrees": 118.9}
{"angle": "P7-O11-C12", "value_degrees": 117.7}

**COCOP(=O)(OC)OC**

{"bond": "C1-O2", "length_angstrom": 1.420}
{"bond": "O2-C3", "length_angstrom": 1.383}
{"bond": "C3-O4", "length_angstrom": 1.428}
{"bond": "O4-P5", "length_angstrom": 1.593}
{"bond": "P5=O6", "length_angstrom": 1.458}
{"bond": "P5-O7", "length_angstrom": 1.565}
{"bond": "O7-C8", "length_angstrom": 1.433}
{"bond": "P5-O9", "length_angstrom": 1.567}
{"bond": "O9-C10", "length_angstrom": 1.438}

{"angle": "C1-O2-C3", "value_degrees": 112.9}
{"angle": "O2-C3-O4", "value_degrees": 111.9}
{"angle": "C3-O4-P5", "value_degrees": 118.0}
{"angle": "O4-P5-O6", "value_degrees": 113.1}
{"angle": "O4-P5-O7", "value_degrees": 101.2}
{"angle": "O4-P5-O9", "value_degrees": 106.8}
{"angle": "O6-P5-O7", "value_degrees": 118.2}
{"angle": "O6-P5-O9", "value_degrees": 116.0}
{"angle": "O7-P5-O9", "value_degrees": 99.6}
{"angle": "P5-O7-C8", "value_degrees": 117.9}
{"angle": "P5-O9-C10", "value_degrees": 119.0}